## Calculated heats of reaction (gas phase, 298.15 K, ±3 kJ/mol)

| reaction | type | ΔH (kJ/mol) |
| --- | --- | --- |
| C=CC(F)OC(=O)CC(F)F + [H][H] -> CCC(F)OC(=O)CC(F)F | hydrogenation of the C=C bond | -139.3 |
| C=CC(F)OC(=O)CC(F)F + Br -> O=C(CC(F)F)OC(F)CCBr | addition of hydrogen bromide to the C=C bond | -73.8 |
| C#CC1CCCC(C)O1 + [H][H] -> C=CC1CCCC(C)O1 | hydrogenation of the C#C bond to C=C | -178.3 |
| C#CC1CCCC(C)O1 + ClCl -> C#CC1OC(C)CCC1Cl + Cl | chlorination of a saturated carbon | -124.2 |
| CC(=O)NCOC(=O)C(N)N + ClCl -> NC(N)C(=O)OCNC(=O)CCl + Cl | chlorination of a saturated carbon | -108.9 |
| CC(=O)NCOC(=O)C(N)N + O -> CC(=O)O + NCOC(=O)C(N)N | hydrolysis of the C(=O)-N bond | 12.0 |
| COC(=O)COC(=O)C(O)C1CC1 -> COC(=O)COC(=O)C=C1CC1 + O | loss of water | 79.7 |
| COC(=O)COC(=O)C(O)C1CC1 + C -> COC(=O)C(O)C1CC1 + COC(C)=O | exchange of groups with methane | 6.0 |
| CC(C)(C)CC=CC(=O)O + Cl -> CC(C)(C)CC(Cl)CC(=O)O | addition of hydrogen chloride to the C=C bond | -48.8 |
| CC(C)(C)CC=CC(=O)O + Cl -> CC(C)(C)CCC(Cl)C(=O)O | addition of hydrogen chloride to the C=C bond | -35.5 |
| O=[N+]([O-])c1cccc(NCC(F)(F)F)c1 + ClCl -> O=[N+]([O-])c1cc(Cl)cc(NCC(F)(F)F)c1 + Cl | chlorination of the aromatic ring | -117.3 |
| O=[N+]([O-])c1cccc(NCC(F)(F)F)c1 + ClCl -> O=[N+]([O-])c1ccc(Cl)c(NCC(F)(F)F)c1 + Cl | chlorination of the aromatic ring | -124.6 |
| CN(C)c1ncccc1N + O[N+](=O)[O-] -> CN(C)c1nc([N+](=O)[O-])ccc1N + O | nitration of the aromatic ring with nitric acid | -131.6 |
| CN(C)c1ncccc1N + ClCl -> CN(C)c1ncc(Cl)cc1N + Cl | chlorination of the aromatic ring | -120.7 |
| CC(C)C1(N(C)[Si](C)(C)C)CNC(O)C1 + ClCl -> CN(C1(C(C)(C)Cl)CNC(O)C1)[Si](C)(C)C + Cl | chlorination of a saturated carbon | -127.7 |
| CC(C)C1(N(C)[Si](C)(C)C)CNC(O)C1 -> CC(C)C1(N(C)[Si](C)(C)C)CNC(=O)C1 + [H][H] | loss of hydrogen from the alcohol | -12.1 |
| COC(=O)c1cccc(C(=O)OCN)c1 + ClCl -> COC(=O)c1cc(Cl)cc(C(=O)OCN)c1 + Cl | chlorination of the aromatic ring | -117.1 |
| COC(=O)c1cccc(C(=O)OCN)c1 + O[N+](=O)[O-] -> COC(=O)c1ccc([N+](=O)[O-])c(C(=O)OCN)c1 + O | nitration of the aromatic ring with nitric acid | -93.3 |
| OCc1cnc2c(n1)CCCO2 + O[N+](=O)[O-] -> O=[N+]([O-])c1nc2c(nc1CO)CCCO2 + O | nitration of the aromatic ring with nitric acid | -108.3 |
| OCc1cnc2c(n1)CCCO2 + ClCl -> OCc1nc2c(nc1Cl)OCCC2 + Cl | chlorination of the aromatic ring | -129.0 |
| ON=CC1CCSC1 + [H][H] -> ONCC1CCSC1 | hydrogenation of the C=N bond | -59.1 |
| ON=CC1CCSC1 + ClCl -> ON=CC1CSCC1Cl + Cl | chlorination of a saturated carbon | -124.3 |